Bond dissociation enthalpies (calculated, isolated molecules, 298.15 K, from a machine-learned potential, ±0.5 kcal/mol)

CC(=O)c1nc(C#N)co1

bond: radicals formed; bond dissociation enthalpy (kcal/mol)
- C-C: [CH3] + N#Cc1coc([C]=O)n1; 90.4
- C-H: [CH2]C(=O)c1nc(C#N)co1 + [H]; 95.7
- C-C: C[C]=O + N#Cc1co[c]n1; 103.8
- C-H: CC(=O)c1nc(C#N)[c]o1 + [H]; 122.7
- C-C: CC(=O)c1n[c]co1 + [C]#N; 136.4

CC(N)=CCl

- N-H: CC([NH])=CCl + [H]; 88.8
- C-H: [CH2]C(N)=CCl + [H]; 92.0
- C-Cl: [CH]=C(C)N + [Cl]; 99.2
- C-C: [CH3] + N[C]=CCl; 100.7
- C-N: C[C]=CCl + [NH2]; 102.8
- C-H: CC(N)=[C]Cl + [H]; 113.3

CCC(=O)CCC=O

- C-C: [CH2]C(=O)CC + [CH2]C=O; 79.1
- C-C: [CH3] + [CH2]C(=O)CCC=O; 85.1
- C-C: CC[C]=O + [CH2]CC=O; 85.3
- C-C: [CH2]CC(=O)CC + [CH]=O; 85.3
- C-C: [CH2]C + O=[C]CCC=O; 85.4
- C-H: CCC(=O)CC[C]=O + [H]; 90.3
- C-H: C[CH]C(=O)CCC=O + [H]; 91.8
- C-H: CCC(=O)C[CH]C=O + [H]; 92.4
- C-H: CCC(=O)[CH]CC=O + [H]; 93.8
- C-H: [CH2]CC(=O)CCC=O + [H]; 101.7

CCC=C(c1ccc(F)cc1)C1CC1

- C-C: [CH3] + [CH2]C=C(c1ccc(F)cc1)C1CC1; 70.4
- C-H: C[CH]C=C(c1ccc(F)cc1)C1CC1 + [H]; 79.8
- C-H: CCC=C([C]1CC1)c1ccc(F)cc1 + [H]; 94.5
- C-C: [CH2]C + [CH]=C(c1ccc(F)cc1)C1CC1; 99.4
- C-C: CCC=[C]c1ccc(F)cc1 + [CH]1CC1; 101.2
- C-H: [CH2]CC=C(c1ccc(F)cc1)C1CC1 + [H]; 101.6
- C-H: CC[C]=C(c1ccc(F)cc1)C1CC1 + [H]; 107.4
- C-H: CCC=C(c1ccc(F)cc1)C1[CH]C1 + [H]; 109.0
- C-C: CCC=[C]C1CC1 + Fc1cc[c]cc1; 111.8
- C-H: CCC=C(c1[c]cc(F)cc1)C1CC1 + [H]; 112.2
- C-H: CCC=C(c1c[c]c(F)cc1)C1CC1 + [H]; 114.9
- C-F: CCC=C(c1cc[c]cc1)C1CC1 + [F]; 126.6

C=CCC(N)CC=O

- C-C: [CH2]C=C + N[CH]CC=O; 67.4
- C-C: C=CC[CH]N + [CH2]C=O; 75.7
- C-C: [CH2]C(N)CC=C + [CH]=O; 84.8
- C-H: C=C[CH]C(N)CC=O + [H]; 85.4
- C-N: C=CC[CH]CC=O + [NH2]; 86.9
- C-H: C=CCC(N)C[C]=O + [H]; 89.2
- C-H: C=CC[C](N)CC=O + [H]; 90.4
- C-H: C=CCC(N)[CH]C=O + [H]; 90.8
- C-C: [CH]=C + [CH2]C(N)CC=O; 100.2
- N-H: C=CCC([NH])CC=O + [H]; 101.3
- C-H: C=[C]CC(N)CC=O + [H]; 106.8
- C-H: [CH]=CCC(N)CC=O + [H]; 110.3

O=C1CC(Br)CCN1[N+](=O)[O-]

- N-N: O=C1CC(Br)CC[N]1 + O=[N+][O-]; 44.6
- C-Br: O=C1C[CH]CCN1[N+](=O)[O-] + [Br]; 70.1
- C-H: O=C1[CH]C(Br)CCN1[N+](=O)[O-] + [H]; 92.8
- C-H: O=C1CC(Br)C[CH]N1[N+](=O)[O-] + [H]; 96.0
- C-H: O=C1C[C](Br)CCN1[N+](=O)[O-] + [H]; 97.9
- C-H: O=C1CC(Br)[CH]CN1[N+](=O)[O-] + [H]; 98.4

COc1ccc(C(C)(C)C)nc1

- C-O: [CH3] + CC(C)(C)c1ccc([O])cn1; 63.6
- C-C: COc1ccc([C](C)C)nc1 + [CH3]; 75.5
- C-C: COc1cc[c]nc1 + C[C](C)C; 95.7
- C-H: [CH2]Oc1ccc(C(C)(C)C)nc1 + [H]; 97.2
- C-O: C[O] + CC(C)(C)c1cc[c]cn1; 100.8
- C-H: [CH2]C(C)(C)c1ccc(OC)cn1 + [H]; 101.6
- C-H: COc1[c]nc(C(C)(C)C)cc1 + [H]; 105.1
- C-H: COc1c[c]c(C(C)(C)C)nc1 + [H]; 110.7
- C-H: COc1[c]cc(C(C)(C)C)nc1 + [H]; 111.0

OCCc1ccn[nH]1

- C-C: [CH2]O + [CH2]c1ccn[nH]1; 76.5
- C-H: OC[CH]c1ccn[nH]1 + [H]; 88.5
- C-H: O[CH]Cc1ccn[nH]1 + [H]; 96.2
- C-O: [OH] + [CH2]Cc1ccn[nH]1; 96.4
- N-H: OCCC1=CC=N[N]1 + [H]; 105.1
- O-H: [O]CCc1ccn[nH]1 + [H]; 105.9
- C-C: [CH2]CO + [c]1ccn[nH]1; 112.9
- C-H: OCCc1c[c]n[nH]1 + [H]; 117.0
- C-H: OCCc1[c]cn[nH]1 + [H]; 120.2